Calculated isomers of C10H13NO2 (gas phase, 298.15 K, from a machine-learned potential, ±0.2 kcal/mol)

| isomer | relative enthalpy (kcal/mol) |
| --- | --- |
| C#CC/C=C\O[C@@H](C=C)NC(C)=O | 0.0 |
| C#CC/C=C/O[C@@H](C=C)NC(C)=O | 0.7 |